Proton affinities, computed (gas phase, 298.15 K, from a machine-learned potential, ±0.02 eV):

CN(C)c1ccc(C(N)=O)nn1:

ion formed,atom,proton affinity (eV)
CN(C)c1ccc(C(N)=O)n[nH+]1,N,9.893
CN(C)c1ccc(C(N)=O)[nH+]n1,N,9.861
CN(C)c1ccc(C(N)=[OH+])nn1,O,9.559
C[NH+](C)c1ccc(C(N)=O)nn1,N,9.232

CN(C)c1ccc(C2CC2)nn1:

ion formed,atom,proton affinity (eV)
CN(C)c1ccc(C2CC2)[nH+]n1,N,10.287
CN(C)c1ccc(C2CC2)n[nH+]1,N,10.281
C[NH+](C)c1ccc(C2CC2)nn1,N,9.553